## Computed tautomers (gas phase, 298.15 K, machine-learned potential, ±1.9 kJ/mol)

tautomer A: tautomer B | ΔH (A to B) (kJ/mol) | ΔG (A to B) (kJ/mol)
- [O-][N+](O)=C1CCC2CCNCC12OCCl: O=[N+]([O-])C1CCC2CCNCC21OCCl | -31.9 | -30.7
- [O-][N+](O)=C1CCCCC2CCCCC2C1: O=[N+]([O-])C1CCCCC2CCCCC2C1 | -30.0 | -29.0
- [O-][N+](O)=C1CCCCCO1: O=[N+]([O-])C1CCCCCO1 | -58.5 | -57.1
- [O-][N+](O)=C1CCCOC1: O=[N+]([O-])C1CCCOC1 | -52.9 | -51.5
- [O-][N+](O)=C1CCCSC1: O=[N+]([O-])C1CCCSC1 | -51.0 | -50.1